# Bond lengths and angles, calculated (gas phase, atoms numbered as in the SMILES, hydrogens last)

## CC[C@H]1NC[C@H]2CCC[C@@H](CN(C)c3nncs3)[C@@]2(NO)[C@H]1F

{"bond": "C1-C2", "length_angstrom": 1.521}
{"bond": "C2-C3", "length_angstrom": 1.523}
{"bond": "C3-N4", "length_angstrom": 1.455}
{"bond": "N4-C5", "length_angstrom": 1.458}
{"bond": "C5-C6", "length_angstrom": 1.529}
{"bond": "C6-C7", "length_angstrom": 1.528}
{"bond": "C7-C8", "length_angstrom": 1.520}
{"bond": "C8-C9", "length_angstrom": 1.519}
{"bond": "C9-C10", "length_angstrom": 1.530}
{"bond": "C10-C11", "length_angstrom": 1.536}
{"bond": "C11-N12", "length_angstrom": 1.459}
{"bond": "N12-C13", "length_angstrom": 1.447}
{"bond": "N12-C14", "length_angstrom": 1.353}
{"bond": "C14:N15", "length_angstrom": 1.313}
{"bond": "N15:N16", "length_angstrom": 1.370}
{"bond": "N16:C17", "length_angstrom": 1.292}
{"bond": "C17:S18", "length_angstrom": 1.733}
{"bond": "C10-C19", "length_angstrom": 1.552}
{"bond": "C19-N20", "length_angstrom": 1.484}
{"bond": "N20-O21", "length_angstrom": 1.439}
{"bond": "C19-C22", "length_angstrom": 1.537}
{"bond": "C22-F23", "length_angstrom": 1.404}
{"bond": "C22-C3", "length_angstrom": 1.523}
{"bond": "C19-C6", "length_angstrom": 1.542}
{"bond": "S18:C14", "length_angstrom": 1.741}

{"angle": "C1-C2-C3", "value_degrees": 112.6}
{"angle": "C2-C3-N4", "value_degrees": 110.7}
{"angle": "C2-C3-C22", "value_degrees": 111.2}
{"angle": "N4-C3-C22", "value_degrees": 113.1}
{"angle": "C3-N4-C5", "value_degrees": 110.7}
{"angle": "N4-C5-C6", "value_degrees": 114.2}
{"angle": "C5-C6-C7", "value_degrees": 111.5}
{"angle": "C5-C6-C19", "value_degrees": 111.0}
{"angle": "C7-C6-C19", "value_degrees": 113.2}
{"angle": "C6-C7-C8", "value_degrees": 110.8}
{"angle": "C7-C8-C9", "value_degrees": 109.5}
{"angle": "C8-C9-C10", "value_degrees": 112.6}
{"angle": "C9-C10-C11", "value_degrees": 109.3}
{"angle": "C9-C10-C19", "value_degrees": 115.7}

## C=CCN1CCN=N1

{"bond": "C1=C2", "length_angstrom": 1.331}
{"bond": "C2-C3", "length_angstrom": 1.495}
{"bond": "C3-N4", "length_angstrom": 1.452}
{"bond": "N4-C5", "length_angstrom": 1.460}
{"bond": "C5-C6", "length_angstrom": 1.517}
{"bond": "C6-N7", "length_angstrom": 1.484}
{"bond": "N7=N8", "length_angstrom": 1.244}
{"bond": "N8-N4", "length_angstrom": 1.389}

{"angle": "C1-C2-C3", "value_degrees": 123.6}
{"angle": "C2-C3-N4", "value_degrees": 110.7}
{"angle": "C3-N4-C5", "value_degrees": 118.3}
{"angle": "C3-N4-N8", "value_degrees": 113.1}
{"angle": "C5-N4-N8", "value_degrees": 107.4}
{"angle": "N4-C5-C6", "value_degrees": 99.4}
{"angle": "C5-C6-N7", "value_degrees": 103.2}
{"angle": "C6-N7-N8", "value_degrees": 109.3}
{"angle": "N7-N8-N4", "value_degrees": 112.5}

## NC[C@H](O)/C=C/Oc1ccccc1

{"bond": "N1-C2", "length_angstrom": 1.461}
{"bond": "C2-C3", "length_angstrom": 1.529}
{"bond": "C3-O4", "length_angstrom": 1.412}
{"bond": "C3-C5", "length_angstrom": 1.503}
{"bond": "C5=C6", "length_angstrom": 1.328}
{"bond": "C6-O7", "length_angstrom": 1.371}
{"bond": "O7-C8", "length_angstrom": 1.372}
{"bond": "C8:C9", "length_angstrom": 1.392}
{"bond": "C9:C10", "length_angstrom": 1.387}
{"bond": "C10:C11", "length_angstrom": 1.393}
{"bond": "C11:C12", "length_angstrom": 1.388}
{"bond": "C12:C13", "length_angstrom": 1.393}
{"bond": "C13:C8", "length_angstrom": 1.390}

{"angle": "N1-C2-C3", "value_degrees": 108.1}
{"angle": "C2-C3-O4", "value_degrees": 109.2}
{"angle": "C2-C3-C5", "value_degrees": 110.8}
{"angle": "O4-C3-C5", "value_degrees": 112.5}
{"angle": "C3-C5-C6", "value_degrees": 122.9}
{"angle": "C5-C6-O7", "value_degrees": 120.9}
{"angle": "C6-O7-C8", "value_degrees": 117.1}
{"angle": "O7-C8-C9", "value_degrees": 116.2}
{"angle": "O7-C8-C13", "value_degrees": 123.1}
{"angle": "C9-C8-C13", "value_degrees": 120.7}
{"angle": "C8-C9-C10", "value_degrees": 119.5}
{"angle": "C9-C10-C11", "value_degrees": 120.4}
{"angle": "C10-C11-C12", "value_degrees": 119.4}
{"angle": "C11-C12-C13", "value_degrees": 120.8}

## NC[C@H](O)/C=C\Oc1ccccc1

{"bond": "N1-C2", "length_angstrom": 1.464}
{"bond": "C2-C3", "length_angstrom": 1.525}
{"bond": "C3-O4", "length_angstrom": 1.415}
{"bond": "C3-C5", "length_angstrom": 1.493}
{"bond": "C5=C6", "length_angstrom": 1.329}
{"bond": "C6-O7", "length_angstrom": 1.374}
{"bond": "O7-C8", "length_angstrom": 1.373}
{"bond": "C8:C9", "length_angstrom": 1.390}
{"bond": "C9:C10", "length_angstrom": 1.393}
{"bond": "C10:C11", "length_angstrom": 1.388}
{"bond": "C11:C12", "length_angstrom": 1.393}
{"bond": "C12:C13", "length_angstrom": 1.387}
{"bond": "C13:C8", "length_angstrom": 1.391}

{"angle": "N1-C2-C3", "value_degrees": 108.2}
{"angle": "C2-C3-O4", "value_degrees": 109.6}
{"angle": "C2-C3-C5", "value_degrees": 111.7}
{"angle": "O4-C3-C5", "value_degrees": 108.3}
{"angle": "C3-C5-C6", "value_degrees": 124.1}
{"angle": "C5-C6-O7", "value_degrees": 120.8}
{"angle": "C6-O7-C8", "value_degrees": 116.9}
{"angle": "O7-C8-C9", "value_degrees": 122.6}
{"angle": "O7-C8-C13", "value_degrees": 116.5}
{"angle": "C9-C8-C13", "value_degrees": 120.8}
{"angle": "C8-C9-C10", "value_degrees": 119.1}
{"angle": "C9-C10-C11", "value_degrees": 120.7}
{"angle": "C10-C11-C12", "value_degrees": 119.5}
{"angle": "C11-C12-C13", "value_degrees": 120.4}

## OB(O)[C@H]1CSCS1

{"bond": "O1-B2", "length_angstrom": 1.355}
{"bond": "B2-O3", "length_angstrom": 1.361}
{"bond": "B2-C4", "length_angstrom": 1.591}
{"bond": "C4-C5", "length_angstrom": 1.524}
{"bond": "C5-S6", "length_angstrom": 1.804}
{"bond": "S6-C7", "length_angstrom": 1.800}
{"bond": "C7-S8", "length_angstrom": 1.828}
{"bond": "S8-C4", "length_angstrom": 1.828}

{"angle": "O1-B2-O3", "value_degrees": 120.0}
{"angle": "O1-B2-C4", "value_degrees": 123.2}
{"angle": "O3-B2-C4", "value_degrees": 116.8}
{"angle": "B2-C4-C5", "value_degrees": 111.9}
{"angle": "B2-C4-S8", "value_degrees": 112.2}
{"angle": "C5-C4-S8", "value_degrees": 107.2}
{"angle": "C4-C5-S6", "value_degrees": 106.2}
{"angle": "C5-S6-C7", "value_degrees": 93.3}
{"angle": "S6-C7-S8", "value_degrees": 109.4}
{"angle": "C7-S8-C4", "value_degrees": 97.0}